Effects of one substituent, computed (isolated molecules, 298.15 K, ±0.02 eV):

Bond dissociation enthalpy:

substituent,molecule,product,bond dissociation enthalpy (eV)
cyclopropyl,O=C(O)CNC(=O)NCC1CC1,O=C(O)C[N]C(=O)NCC1CC1 + [H],4.427
H,CNC(=O)NCC(=O)O,CNC(=O)[N]CC(=O)O + [H],4.442
acetyl,CC(=O)CNC(=O)NCC(=O)O,CC(=O)CNC(=O)[N]CC(=O)O + [H],4.492
formyl,O=CCNC(=O)NCC(=O)O,O=CCNC(=O)[N]CC(=O)O + [H],4.514
trifluoromethyl,O=C(O)CNC(=O)NCC(F)(F)F,O=C(O)C[N]C(=O)NCC(F)(F)F + [H],4.553
chloro,O=C(O)CNC(=O)NCCl,O=C(O)C[N]C(=O)NCCl + [H],4.586
nitro,O=C(O)CNC(=O)NC[N+](=O)[O-],O=C(O)C[N]C(=O)NC[N+](=O)[O-] + [H],4.628
methoxy,COCNC(=O)NCC(=O)O,COCNC(=O)[N]CC(=O)O + [H],4.634

Deprotonation enthalpy:

substituent,molecule,product,deprotonation enthalpy (eV)
chloro,NC(CCl)CC=O,NC([CH-]C=O)CCl,15.276
acetyl,CC(=O)CC(N)CC=O,CC(=O)CC(N)[CH-]C=O,15.323
benzyl,NC(CC=O)CCc1ccccc1,NC([CH-]C=O)CCc1ccccc1,15.395
aminomethyl,NCCC(N)CC=O,NCCC(N)[CH-]C=O,15.510
isopropyl,CC(C)CC(N)CC=O,CC(C)CC(N)[CH-]C=O,15.528
amino,NCC(N)CC=O,NCC(N)[CH-]C=O,15.573
cyclopropyl,NC(CC=O)CC1CC1,NC([CH-]C=O)CC1CC1,15.624
H,CC(N)CC=O,CC(N)[CH-]C=O,15.661

substituent,molecule,product,deprotonation enthalpy (eV)
cyano,N#CCC(=O)C(O)C(=O)O,N#CCC(=O)[C-](O)C(=O)O,13.797
hydroxy,O=C(O)C(O)C(=O)CO,O=C(O)[C-](O)C(=O)CO,14.066
4-fluorophenyl,O=C(O)C(O)C(=O)Cc1ccc(F)cc1,O=C(O)[C-](O)C(=O)Cc1ccc(F)cc1,14.152
dimethylphosphino,CP(C)CC(=O)C(O)C(=O)O,CP(C)CC(=O)[C-](O)C(=O)O,14.281
H,CC(=O)C(O)C(=O)O,CC(=O)[C-](O)C(=O)O,14.348
4-methylphenyl,Cc1ccc(CC(=O)C(O)C(=O)O)cc1,Cc1ccc(CC(=O)[C-](O)C(=O)O)cc1,14.494
vinyl,C=CCC(=O)C(O)C(=O)O,C=CCC(=O)[C-](O)C(=O)O,14.517
trimethylsilyl,C[Si](C)(C)CC(=O)C(O)C(=O)O,C[Si](C)(C)CC(=O)[C-](O)C(=O)O,14.572